A relaxed molecule: calculated positions (Å); atoms in the order of the SMILES, hydrogens last

## CN(C)CN(C)/C=C\c1cccs1

C1: at (-2.31, 1.58, -0.61)
N2: at (-2.73, 0.27, -0.17)
C3: at (-2.57, -0.71, -1.24)
C4: at (-2.09, -0.14, 1.05)
N5: at (-0.64, -0.28, 1.03)
C6: at (0.18, 0.84, 1.47)
C7: at (-0.10, -1.51, 0.78)
C8: at (1.17, -1.84, 0.45)
C9: at (2.23, -0.94, 0.02)
C10: at (2.16, 0.12, -0.85)
C11: at (3.42, 0.74, -1.10)
C12: at (4.44, 0.13, -0.41)
S13: at (3.86, -1.18, 0.53)
H14: at (-2.44, 2.30, 0.20)
H15: at (-1.25, 1.61, -0.93)
H16: at (-2.92, 1.90, -1.45)
H17: at (-1.52, -0.81, -1.56)
H18: at (-2.92, -1.68, -0.90)
H19: at (-3.17, -0.41, -2.09)
H20: at (-2.35, 0.59, 1.82)
H21: at (-2.51, -1.11, 1.34)
H22: at (1.03, 0.46, 2.02)
H23: at (0.56, 1.45, 0.65)
H24: at (-0.42, 1.47, 2.13)
H25: at (-0.81, -2.32, 0.90)
H26: at (1.40, -2.89, 0.44)
H27: at (1.24, 0.42, -1.33)
H28: at (3.57, 1.58, -1.76)
H29: at (5.49, 0.38, -0.42)

Double bond: C7=C8
Aromatic bonds: C9:C10, C9:S13, C10:C11, C11:C12, C12:S13